# Calculated conformers (isolated molecules, atoms numbered as in the SMILES, hydrogens last, machine-learned potential, ±0.4 kJ/mol)

## C[C@]12C[C@@H](S(C)(=O)=O)N[C@H]1C[C@@H](C(=O)c1ccncn1)O2

conformer	shape	energy above the lowest (kJ/mol)
1	C3-C4-S5-C6 -176°; C11-C12-C13-O14 -105°; C12-C13-C15-C16 158°; hydrogen bond N9-H···N20 2.20 Å	0.00
2	C3-C4-S5-C6 -177°; C11-C12-C13-O14 -3°; C12-C13-C15-C16 -145°; hydrogen bond N9-H···O14 2.18 Å	3.94
3	C3-C4-S5-C6 174°; C11-C12-C13-O14 121°; C12-C13-C15-C16 163°	6.19
4	C3-C4-S5-C6 161°; C11-C12-C13-O14 -4°; C12-C13-C15-C16 -158°	9.46

## C[C@]12C[C@]13CC[C@](O)([N+](=O)[O-])C[C@H]3CCC[C@@H]2[N+](=O)[O-]

conformer	shape	energy above the lowest (kJ/mol)
1	C6-C7-O8-H30 -167°; C6-C7-N9-O10 157°; C16-C17-N18-O19 -27°; C3 on C4 axial; C2 on C4 equatorial; O8 on C7 equatorial; N9 on C7 axial; C14 on C13 equatorial	0.00
2	C6-C7-O8-H30 -63°; C6-C7-N9-O10 74°; C16-C17-N18-O19 154°; C3 on C4 axial; C2 on C4 equatorial; O8 on C7 equatorial; N9 on C7 axial; C14 on C13 equatorial	0.76
3	C6-C7-O8-H30 -77°; C6-C7-N9-O10 -78°; C16-C17-N18-O19 -27°; hydrogen bond O8-H···O11 2.06 Å	11.49
4	C6-C7-O8-H30 -153°; C6-C7-N9-O10 -44°; C16-C17-N18-O19 155°; hydrogen bond O8-H···O11 2.03 Å	12.97

## C[C@]12C[C@]13CC[C@](O)([N+](=O)[O-])C[C@@H]3CCC[C@H]2[N+](=O)[O-]

conformer	shape	energy above the lowest (kJ/mol)
1	C6-C7-O8-H30 -82°; C6-C7-N9-O10 -77°; C16-C17-N18-O19 -114°; C3 on C4 equatorial; C2 on C4 axial; O8 on C7 axial; N9 on C7 equatorial; C14 on C13 equatorial; hydrogen bond O8-H···O11 2.03 Å	0.00
2	C6-C7-O8-H30 -151°; C6-C7-N9-O10 139°; C16-C17-N18-O19 -115°; C3 on C4 equatorial; C2 on C4 axial; O8 on C7 axial; N9 on C7 equatorial; C14 on C13 equatorial; hydrogen bond O8-H···O10 2.01 Å	0.36
3	C6-C7-O8-H30 -179°; C6-C7-N9-O10 174°; C16-C17-N18-O19 -142°; C3 on C4 axial; C2 on C4 equatorial; O8 on C7 equatorial; N9 on C7 axial; C14 on C13 axial	11.81
4	C6-C7-O8-H30 -158°; C6-C7-N9-O10 -43°; C16-C17-N18-O19 61°	18.77
5	C6-C7-O8-H30 -79°; C6-C7-N9-O10 -78°; C16-C17-N18-O19 -116°	20.07

## C[C@]12C[C@@H]1CCC[C@@H]2C(=O)CS(C)(=O)=O

conformer	shape	energy above the lowest (kJ/mol)
1	C7-C8-C9-O10 -2°; C8-C9-C11-S12 -95°; C9-C11-S12-C13 -69°; C1 on C2 axial; C3 on C2 equatorial; C3 on C4 equatorial; C9 on C8 equatorial	0.00
2	C7-C8-C9-O10 -7°; C8-C9-C11-S12 134°; C9-C11-S12-C13 67°; C1 on C2 axial; C3 on C2 equatorial; C3 on C4 equatorial; C9 on C8 equatorial	5.04
3	C7-C8-C9-O10 -7°; C8-C9-C11-S12 -96°; C9-C11-S12-C13 -69°	9.33

## C[C@]12CC[C@H](C(=O)[C@]34CCC[C@]3(CO)COC4)[C@@]1(C(F)F)SSC2

conformer	shape	energy above the lowest (kJ/mol)
1	C4-C5-C6-O7 -57°; C5-C6-C8-C9 -70°; C11-C12-C13-O14 167°; C12-C13-O14-H41 38°; C5-C18-C19-F20 -177°; hydrogen bond O14-H···O16 2.01 Å	0.00
2	C4-C5-C6-O7 -76°; C5-C6-C8-C9 -64°; C11-C12-C13-O14 168°; C12-C13-O14-H41 38°; C5-C18-C19-F20 168°; hydrogen bond O14-H···O16 2.05 Å	3.24
3	C4-C5-C6-O7 -57°; C5-C6-C8-C9 -68°; C11-C12-C13-O14 -66°; C12-C13-O14-H41 -74°; C5-C18-C19-F20 -177°	3.38
4	C4-C5-C6-O7 -56°; C5-C6-C8-C9 -68°; C11-C12-C13-O14 46°; C12-C13-O14-H41 -169°; C5-C18-C19-F20 66°	7.95

## C[C@]12CC[C@H](C(=O)[C@@]34CCC[C@@]3(CO)COC4)[C@]1(C(F)F)SSC2

conformer	shape	energy above the lowest (kJ/mol)
1	C4-C5-C6-O7 -52°; C5-C6-C8-C9 72°; C11-C12-C13-O14 -169°; C12-C13-O14-H41 -40°; C5-C18-C19-F20 -61°; hydrogen bond O14-H···O16 2.08 Å	0.00
2	C4-C5-C6-O7 -53°; C5-C6-C8-C9 73°; C11-C12-C13-O14 67°; C12-C13-O14-H41 173°; C5-C18-C19-F20 56°	2.37
3	C4-C5-C6-O7 -67°; C5-C6-C8-C9 77°; C11-C12-C13-O14 -50°; C12-C13-O14-H41 168°; C5-C18-C19-F20 57°	7.25